Reaction enthalpies from bond strengths, calculated (gas phase, 298.15 K, bond dissociation enthalpies in kJ/mol, from a machine-learned potential, ±3 kJ/mol)

CC(=O)Nc1ccc2nc(N(C)C)[nH]c2c1 + C -> CC(C)=O + CN(C)c1nc2ccc(N)cc2[nH]1: ΔH 62.0 kJ/mol
  broken: C-N in CC(=O)Nc1ccc2nc(N(C)C)[nH]c2c1 336.0, C-H in C 438.0
  formed: C-C in CC(C)=O 352.2, N-H in CN(C)c1nc2ccc(N)cc2[nH]1 359.8